# Calculated electron affinities of radicals (gas phase, 298.15 K, ±0.5 kcal/mol)

| radical | anion | electron affinity (kcal/mol) |
| --- | --- | --- |
| COP(OC)OCC[NH] | COP(OC)OCC[NH-] | 24.3 |
| COP(OC)O[CH]C#N | COP(OC)O[CH-]C#N | 40.9 |
| COP(OC)O[CH]C=O | COP(OC)O[CH-]C=O | 42.5 |
| COP(OC)OCC[O] | COP(OC)OCC[O-] | 49.5 |